Enthalpies of homolysis (computed, isolated molecules, 298.15 K, ±2 kJ/mol):

CC(C)c1ccnc(C(=O)O)c1

bond: radicals formed; enthalpy of homolysis (kJ/mol)
C-C: [CH3] (methyl radical) + C[CH]c1ccnc(C(=O)O)c1; 323.4
C-C: C[CH]C (isopropyl radical) + O=C(O)c1c[c]ccn1; 428.2
C-C: CC(C)c1c[c]ncc1 + O=[C]O; 432.0
C-O: CC(C)c1ccnc([C]=O)c1 + [OH] (hydroxyl radical); 473.5
C-H: [CH2]C(C)c1ccnc(C(=O)O)c1 + [H] (hydrogen atom); 426.9
C-H: C[C](C)c1ccnc(C(=O)O)c1 + [H] (hydrogen atom); 361.6
C-H: CC(C)c1[c]cnc(C(=O)O)c1 + [H] (hydrogen atom); 475.4
C-H: CC(C)c1c[c]nc(C(=O)O)c1 + [H] (hydrogen atom); 455.8
O-H: CC(C)c1ccnc(C([O])=O)c1 + [H] (hydrogen atom); 472.3
C-H: CC(C)c1[c]c(C(=O)O)ncc1 + [H] (hydrogen atom); 481.5

Cc1ccc(N)cc1

C-C: [CH3] (methyl radical) + Nc1cc[c]cc1; 433.1
C-N: Cc1cc[c]cc1 + [NH2] (amino radical); 433.8
C-H: [CH2]c1ccc(N)cc1 + [H] (hydrogen atom); 369.5
C-H: Cc1[c]cc(N)cc1 + [H] (hydrogen atom); 469.8
C-H: Cc1c[c]c(N)cc1 + [H] (hydrogen atom); 472.7
N-H: Cc1ccc([NH])cc1 + [H] (hydrogen atom); 375.1

COP(=O)(CC(O)COC(C)=O)OC

C-O: [CH3] (methyl radical) + COP([O])(=O)CC(O)COC(C)=O; 383.2
O-P: C[O] (methoxy radical) + CO[P](=O)CC(O)COC(C)=O; 462.1
C-P: CO[P](=O)OC + [CH2]C(O)COC(C)=O; 395.9
C-C: [CH2]P(=O)(OC)OC + CC(=O)OC[CH]O; 356.6
C-O: COP(=O)(C[CH]COC(C)=O)OC + [OH] (hydroxyl radical); 404.0
C-C: COP(=O)(C[CH]O)OC + [CH2]OC(C)=O; 356.3
C-O: [CH2]C(O)CP(=O)(OC)OC + CC([O])=O; 373.8
C-O: COP(=O)(CC(O)C[O])OC + C[C]=O (acetyl radical); 414.9
C-C: COP(=O)(CC(O)CO[C]=O)OC + [CH3] (methyl radical); 395.6
C-H: [CH2]OP(=O)(CC(O)COC(C)=O)OC + [H] (hydrogen atom); 414.7
C-H: COP(=O)([CH]C(O)COC(C)=O)OC + [H] (hydrogen atom); 422.2
C-H: COP(=O)(C[C](O)COC(C)=O)OC + [H] (hydrogen atom); 384.7
O-H: COP(=O)(CC([O])COC(C)=O)OC + [H] (hydrogen atom); 457.4
C-H: COP(=O)(CC(O)[CH]OC(C)=O)OC + [H] (hydrogen atom); 418.8
C-H: [CH2]C(=O)OCC(O)CP(=O)(OC)OC + [H] (hydrogen atom); 411.2